Calculated isomers (isolated molecules, 298.15 K, from a machine-learned potential, ±0.2 kcal/mol)

C10H18SSi

isomer,enthalpy above the lowest of these (kcal/mol)
C=C/C=C/S[C@H](C=C)[Si](C)(C)C,0.0
C=C/C=C\S[C@H](C=C)[Si](C)(C)C,0.0

C10H11F3Si

isomer,enthalpy above the lowest of these (kcal/mol)
FC(F)(F)c1ccc([C@H]2C[C@@H]2[SiH3])cc1,0.0
FC(F)(F)c1ccc([C@H]2C[C@H]2[SiH3])cc1,1.1

C2HClN2S

isomer,enthalpy above the lowest of these (kcal/mol)
Clc1ncsn1,0.0
Clc1ncns1,0.7
Clc1nncs1,17.7
Clc1csnn1,20.4

C7H13O2PS

isomer,enthalpy above the lowest of these (kcal/mol)
CP(C)[C@H](C=O)/C=C/[S@@](C)=O,0.0
CP(C)[C@H](C=O)/C=C/[S@](C)=O,0.4
CP(C)[C@H](C=O)/C=C\[S@@](C)=O,0.5
CP(C)[C@H](C=O)/C=C\[S@](C)=O,0.7